Geometry (calculated, isolated molecules, Å, at the energy minimum)

C=Cn1cnnc1, C4H5N3

Rotational constants (GHz): 8.513, 2.131, 1.704

12
C=Cn1cnnc1 C4H5N3
C -0.359 1.423 -1.438
C 0.190 0.264 -1.090
N 0.120 -0.309 0.190
C 0.672 -1.499 0.577
N 0.421 -1.752 1.828
N -0.331 -0.691 2.310
C -0.494 0.145 1.324
H -0.250 1.776 -2.450
H -0.916 2.035 -0.745
H 0.745 -0.340 -1.793
H 1.237 -2.125 -0.092
H -1.036 1.072 1.378

C=Cn1cnnc1[C@H](N[C@H]1CCN[C@H]2N[C@H]21)C(=O)OC, C12H18N6O2

Rotational constants (GHz): 0.441, 0.285, 0.204

38
C=Cn1cnnc1[C@H](N[C@H]1CCN[C@H]2N[C@H]21)C(=O)OC C12H18N6O2
C -1.302 3.708 0.513
C -1.118 2.392 0.452
N -2.001 1.454 1.025
C -3.259 1.640 1.527
N -3.756 0.525 1.982
N -2.798 -0.454 1.783
C -1.772 0.117 1.214
C -0.519 -0.583 0.792
N -0.398 -0.524 -0.649
C 0.863 -1.044 -1.184
C 0.838 -0.880 -2.702
C 1.153 0.546 -3.110
N 2.546 0.832 -2.761
C 2.855 0.621 -1.392
N 1.936 1.138 -0.355
C 2.062 -0.325 -0.581
C -0.565 -2.006 1.350
O -0.843 -2.973 0.692
O -0.242 -2.028 2.643
C -0.417 -3.303 3.275
H -2.138 4.164 1.022
H -0.587 4.356 0.032
H -0.273 1.938 -0.049
H -3.764 2.588 1.520
H 0.337 -0.073 1.238
H -1.155 -1.071 -1.046
H 0.979 -2.108 -0.948
H 1.580 -1.544 -3.149
H -0.143 -1.174 -3.078
H 1.053 0.660 -4.188
H 0.450 1.229 -2.622
H 2.790 1.777 -3.023
H 3.913 0.699 -1.180
H 2.467 1.398 0.469
H 2.602 -0.879 0.177
H 0.229 -4.045 2.813
H -1.453 -3.616 3.184
H -0.150 -3.152 4.314

C=Cn1cnnc1[C@H](N[C@H]1CCN[C@@H]2N[C@@H]21)C(=O)OC, C12H18N6O2

Rotational constants (GHz): 0.512, 0.231, 0.198

38
C=Cn1cnnc1[C@H](N[C@H]1CCN[C@@H]2N[C@@H]21)C(=O)OC C12H18N6O2
C -0.131 -3.689 -2.039
C -0.221 -2.508 -1.434
N -1.428 -1.983 -0.932
C -2.712 -2.261 -1.311
N -3.569 -1.594 -0.591
N -2.839 -0.844 0.314
C -1.576 -1.089 0.093
C -0.449 -0.464 0.843
N 0.384 0.333 -0.038
C -0.200 1.623 -0.419
C -0.231 2.640 0.730
C 1.157 3.200 0.986
N 1.575 3.980 -0.172
C 1.509 3.294 -1.430
N 0.285 3.431 -2.229
C 0.595 2.137 -1.597
C 0.439 -1.479 1.549
O 1.626 -1.334 1.697
O -0.260 -2.512 2.012
C 0.510 -3.476 2.745
H -0.983 -4.343 -2.157
H 0.819 -4.012 -2.433
H 0.621 -1.845 -1.294
H -2.956 -2.921 -2.124
H -0.931 0.108 1.649
H 1.293 0.448 0.396
H -1.222 1.417 -0.748
H -0.621 2.164 1.630
H -0.908 3.462 0.492
H 1.145 3.859 1.853
H 1.849 2.376 1.213
H 2.491 4.378 -0.038
H 2.416 3.342 -2.017
H -0.384 3.940 -1.659
H 0.852 1.362 -2.307
H 0.964 -3.007 3.613
H 1.288 -3.890 2.110
H -0.195 -4.241 3.043

C=Cn1cnnc1O[C@H](O)n1ncc2c1C[C@H](SC)[C@@H]2NN, C12H17N7O2S

Rotational constants (GHz): 0.486, 0.149, 0.139

39
C=Cn1cnnc1O[C@H](O)n1ncc2c1C[C@H](SC)[C@@H]2NN C12H17N7O2S
C -3.114 -4.523 -0.165
C -3.815 -3.439 0.152
N -3.469 -2.109 -0.155
C -4.215 -0.993 0.149
N -3.633 0.095 -0.252
N -2.438 -0.284 -0.859
C -2.378 -1.582 -0.784
O -1.413 -2.373 -1.244
C -0.253 -1.673 -1.754
O 0.444 -2.569 -2.499
N 0.534 -1.194 -0.653
N 1.313 -2.108 -0.014
C 1.944 -1.429 0.942
C 1.579 -0.072 0.906
C 0.683 0.038 -0.120
C 0.147 1.417 -0.312
C 1.194 2.232 0.495
S 2.538 2.808 -0.585
C 1.666 4.156 -1.401
C 1.787 1.250 1.576
N 3.153 1.457 2.003
N 3.283 2.744 2.608
H -3.497 -5.484 0.139
H -2.184 -4.477 -0.705
H -4.746 -3.499 0.695
H -5.161 -1.052 0.658
H -0.591 -0.835 -2.355
H 1.012 -3.051 -1.879
H 2.633 -1.944 1.588
H -0.851 1.502 0.118
H 0.080 1.730 -1.353
H 0.755 3.112 0.963
H 0.797 3.792 -1.945
H 1.361 4.908 -0.676
H 2.361 4.602 -2.108
H 1.172 1.342 2.474
H 3.773 1.367 1.203
H 3.492 3.442 1.901
H 4.059 2.698 3.252

C=Cn1cnnc1O[C@H](O)n1ncc2c1C[C@@H](SC)[C@H]2NN, C12H17N7O2S

Rotational constants (GHz): 0.437, 0.181, 0.151

39
C=Cn1cnnc1O[C@H](O)n1ncc2c1C[C@@H](SC)[C@H]2NN C12H17N7O2S
C 1.305 3.266 -4.372
C 1.444 2.960 -3.086
N 0.372 2.738 -2.204
C -0.987 2.800 -2.407
N -1.637 2.510 -1.321
N -0.692 2.237 -0.331
C 0.472 2.384 -0.891
O 1.675 2.248 -0.344
C 1.675 1.802 1.030
O 2.896 2.113 1.539
N 1.439 0.387 1.076
N 2.474 -0.419 0.714
C 2.039 -1.661 0.909
C 0.716 -1.654 1.390
C 0.372 -0.335 1.486
C -0.987 -0.093 2.050
C -1.590 -1.528 1.974
S -2.759 -1.719 0.604
C -1.834 -1.098 -0.816
C -0.369 -2.534 1.925
N -0.539 -3.764 1.186
N -1.540 -4.565 1.823
H 2.187 3.420 -4.972
H 0.343 3.368 -4.850
H 2.405 2.853 -2.608
H -1.435 3.060 -3.349
H 0.883 2.320 1.563
H 3.490 1.395 1.275
H 2.692 -2.489 0.694
H -1.568 0.645 1.501
H -0.922 0.232 3.091
H -2.212 -1.738 2.843
H -1.531 -0.066 -0.658
H -0.964 -1.710 -1.044
H -2.529 -1.132 -1.653
H -0.151 -2.836 2.952
H -0.832 -3.537 0.241
H -2.456 -4.331 1.451
H -1.344 -5.529 1.592

C=Cn1cnnc1Oc1cncnc1Br, C8H6BrN5O

Rotational constants (GHz): 0.694, 0.338, 0.227

21
C=Cn1cnnc1Oc1cncnc1Br C8H6BrN5O
C -1.729 2.312 2.679
C -1.043 1.634 1.764
N -1.402 0.357 1.293
C -2.454 -0.459 1.628
N -2.422 -1.568 0.953
N -1.306 -1.519 0.119
C -0.739 -0.375 0.351
O 0.361 0.182 -0.172
C 1.131 -0.429 -1.124
C 0.923 -1.676 -1.700
N 1.763 -2.154 -2.627
C 2.788 -1.387 -2.962
N 3.072 -0.176 -2.468
C 2.247 0.288 -1.560
Br 2.610 1.989 -0.836
H -2.629 1.932 3.138
H -1.379 3.285 2.981
H -0.144 2.014 1.304
H -3.199 -0.198 2.357
H 0.081 -2.283 -1.410
H 3.469 -1.769 -3.709